Geometry of CC(=O)CNc1cccc(OC(C)=O)c1, C11H13NO3, computed (isolated molecules, Å, at the energy minimum)

28
CC(=O)CNc1cccc(OC(C)=O)c1
C 2.0509 -0.7205 -4.1050
C 2.3063 -1.0522 -2.6617
O 3.1541 -1.8431 -2.3132
C 1.4390 -0.3375 -1.6475
N 1.9403 -0.5579 -0.3241
C 1.1140 -0.4091 0.7759
C 1.4689 -0.9998 1.9975
C 0.6640 -0.8400 3.1112
C -0.5135 -0.0971 3.0453
C -0.8469 0.4818 1.8359
O -1.9873 1.2841 1.8148
C -2.9488 1.0356 0.8854
C -4.0788 2.0055 1.0555
O -2.8870 0.1657 0.0626
C -0.0558 0.3501 0.7040
H 2.4895 -1.4820 -4.7415
H 0.9842 -0.6255 -4.3023
H 2.5137 0.2416 -4.3288
H 0.4146 -0.7161 -1.7806
H 1.4095 0.7263 -1.9055
H 2.5929 -1.3265 -0.2874
H 2.3788 -1.5815 2.0595
H 0.9516 -1.3019 4.0449
H -1.1536 0.0383 3.9034
H -4.8432 1.7993 0.3154
H -3.7075 3.0218 0.9424
H -4.4902 1.9146 2.0584
H -0.3596 0.8258 -0.2147

Rotational constants (GHz): 0.920, 0.313, 0.242